# Geometry (calculated, isolated molecules, Å, at the energy minimum)

26
C8H13NO4
C -0.1497 -3.2010 -0.4449
H -0.0481 -2.2576 1.4507
C 0.4627 2.0600 0.1979
O 0.1018 -3.0468 -1.6111
H -1.5179 2.4206 0.9598
C -0.5933 -2.1297 0.5134
H 0.9240 2.1199 1.1817
H -1.6420 -2.3360 0.7432
O 0.1360 3.6561 -1.4686
H -2.2226 0.0327 0.9013
N 0.6021 3.4475 -0.3591
H -0.7671 0.2321 1.8615
C 1.0448 -0.3355 -0.1556
O -0.0863 -4.4065 0.1571
H 2.2637 1.3540 -0.7455
H 1.5636 -1.0343 -0.8109
H -0.8663 -0.6958 -1.0386
C 1.2091 1.0817 -0.6948
H 0.1666 -5.0384 -0.5280
O 1.1740 4.2796 0.3302
H 1.5098 -0.4078 0.8337
C -0.4280 -0.7224 -0.0367
C -1.1631 0.2868 0.8418
H 0.7982 1.1482 -1.7032
H -1.4601 1.7849 -0.6835
C -1.0119 1.7076 0.3081
SMILES: O=C(O)C[C@@H]1CC[C@@H]([N+](=O)[O-])CC1